Conformers (calculated, gas phase, atoms numbered as in the SMILES, hydrogens last, from a machine-learned potential, ±0.004 eV)

**OCC[C@@H]1CC[C@@H]2CCCC[C@@H]2C1**

conformer: shape | energy above the lowest (eV)
- 1: H14-O1-C2-C3 -61°; O1-C2-C3-C4 -58°; C2-C3-C4-C5 -58° | 0.000
- 2: H14-O1-C2-C3 -64°; O1-C2-C3-C4 64°; C2-C3-C4-C5 180° | 0.011
- 3: H14-O1-C2-C3 58°; O1-C2-C3-C4 -179°; C2-C3-C4-C5 -59° | 0.014
- 4: H14-O1-C2-C3 -65°; O1-C2-C3-C4 61°; C2-C3-C4-C5 179° | 0.014
- 5: H14-O1-C2-C3 -176°; O1-C2-C3-C4 -175°; C2-C3-C4-C5 -59° | 0.016

**OCC[C@@H]1CC[C@@H]2CCCC[C@H]2C1**

- 1: H14-O1-C2-C3 -60°; O1-C2-C3-C4 -56°; C2-C3-C4-C5 -63°; C3 on C4 axial; C8 on C7 equatorial; C11 on C12 equatorial; C6 on C7 equatorial; C13 on C12 equatorial | 0.000
- 2: H14-O1-C2-C3 179°; O1-C2-C3-C4 173°; C2-C3-C4-C5 -174°; C3 on C4 axial; C8 on C7 equatorial; C11 on C12 equatorial; C6 on C7 equatorial; C13 on C12 equatorial | 0.008
- 3: H14-O1-C2-C3 -177°; O1-C2-C3-C4 -82°; C2-C3-C4-C5 -177°; C3 on C4 axial; C8 on C7 equatorial; C11 on C12 equatorial; C6 on C7 equatorial; C13 on C12 equatorial | 0.021
- 4: H14-O1-C2-C3 179°; O1-C2-C3-C4 81°; C2-C3-C4-C5 -63°; C3 on C4 axial; C8 on C7 equatorial; C11 on C12 equatorial; C6 on C7 equatorial; C13 on C12 equatorial | 0.030
- 5: H14-O1-C2-C3 59°; O1-C2-C3-C4 179°; C2-C3-C4-C5 70°; C3 on C4 axial; C8 on C7 equatorial; C11 on C12 equatorial; C6 on C7 equatorial; C13 on C12 equatorial | 0.159

**OCC[C@@H]1CC[C@H]2CCCC[C@@H]2C1**

- 1: H14-O1-C2-C3 60°; O1-C2-C3-C4 56°; C2-C3-C4-C5 -176°; C3 on C4 equatorial; C8 on C7 equatorial; C11 on C12 equatorial; C6 on C7 equatorial; C13 on C12 equatorial | 0.000
- 2: H14-O1-C2-C3 -59°; O1-C2-C3-C4 -57°; C2-C3-C4-C5 -62°; C3 on C4 equatorial; C8 on C7 equatorial; C11 on C12 equatorial; C6 on C7 equatorial; C13 on C12 equatorial | 0.001
- 3: H14-O1-C2-C3 -59°; O1-C2-C3-C4 177°; C2-C3-C4-C5 -174°; C3 on C4 equatorial; C8 on C7 equatorial; C11 on C12 equatorial; C6 on C7 equatorial; C13 on C12 equatorial | 0.014
- 4: H14-O1-C2-C3 -178°; O1-C2-C3-C4 -175°; C2-C3-C4-C5 -64°; C3 on C4 equatorial; C8 on C7 equatorial; C11 on C12 equatorial; C6 on C7 equatorial; C13 on C12 equatorial | 0.017
- 5: H14-O1-C2-C3 -60°; O1-C2-C3-C4 -174°; C2-C3-C4-C5 -64°; C3 on C4 equatorial; C8 on C7 equatorial; C11 on C12 equatorial; C6 on C7 equatorial; C13 on C12 equatorial | 0.020

**OCC[C@@H]1CC[C@H]2CCCC[C@H]2C1**

- 1: H14-O1-C2-C3 178°; O1-C2-C3-C4 58°; C2-C3-C4-C5 -177°; C3 on C4 equatorial; C8 on C7 equatorial; C11 on C12 axial; C6 on C7 axial; C13 on C12 equatorial | 0.000
- 2: H14-O1-C2-C3 178°; O1-C2-C3-C4 174°; C2-C3-C4-C5 -173°; C3 on C4 equatorial; C8 on C7 equatorial; C11 on C12 axial; C6 on C7 axial; C13 on C12 equatorial | 0.023
- 3: H14-O1-C2-C3 60°; O1-C2-C3-C4 174°; C2-C3-C4-C5 -174°; C3 on C4 equatorial; C8 on C7 equatorial; C11 on C12 axial; C6 on C7 axial; C13 on C12 equatorial | 0.027
- 4: H14-O1-C2-C3 60°; O1-C2-C3-C4 75°; C2-C3-C4-C5 -63°; C3 on C4 equatorial; C8 on C7 equatorial; C11 on C12 axial; C6 on C7 axial; C13 on C12 equatorial | 0.056
- 5: H14-O1-C2-C3 71°; O1-C2-C3-C4 -65°; C2-C3-C4-C5 81°; C3 on C4 equatorial; C8 on C7 equatorial; C11 on C12 axial; C6 on C7 axial; C13 on C12 equatorial | 0.119

**C=C(S)[C@@]12N[C@@](C(=O)OC)(S(C)(=O)=O)N[C@H]1CCN[C@@]2(F)C(F)F**

- 1: C1-C2-S3-H27 -19°; C1-C2-C4-N5 7°; N5-C6-C7-O8 -122°; C6-C7-O9-C10 177°; N5-C6-S11-C12 99°; C2 on C4 axial; N5 on C4 equatorial; N15 on C16 equatorial; F21 on C20 axial; C22 on C20 equatorial | 0.000
- 2: C1-C2-S3-H27 155°; C1-C2-C4-N5 -159°; N5-C6-C7-O8 -168°; C6-C7-O9-C10 177°; N5-C6-S11-C12 -179°; C2 on C4 axial; N5 on C4 equatorial; N15 on C16 equatorial; F21 on C20 axial; C22 on C20 equatorial | 0.062
- 3: C1-C2-S3-H27 -115°; C1-C2-C4-N5 49°; N5-C6-C7-O8 38°; C6-C7-O9-C10 -174°; N5-C6-S11-C12 -44°; C2 on C4 axial; N5 on C4 equatorial; N15 on C16 equatorial; F21 on C20 axial; C22 on C20 equatorial | 0.117
- 4: C1-C2-S3-H27 169°; C1-C2-C4-N5 -165°; N5-C6-C7-O8 -128°; C6-C7-O9-C10 176°; N5-C6-S11-C12 89°; C2 on C4 axial; N5 on C4 equatorial; N15 on C16 equatorial; F21 on C20 axial; C22 on C20 equatorial | 0.196
- 5: C1-C2-S3-H27 143°; C1-C2-C4-N5 11°; N5-C6-C7-O8 46°; C6-C7-O9-C10 -176°; N5-C6-S11-C12 98°; C2 on C4 axial; N5 on C4 equatorial; N15 on C16 equatorial; F21 on C20 axial; C22 on C20 equatorial | 0.241

**C=C(S)[C@@]12N[C@@](C(=O)OC)(S(C)(=O)=O)N[C@H]1CCN[C@]2(F)C(F)F**

- 1: C1-C2-S3-H27 57°; C1-C2-C4-N5 -115°; N5-C6-C7-O8 -152°; C6-C7-O9-C10 175°; N5-C6-S11-C12 154°; hydrogen bond N15-H···O8 2.25 Å | 0.000
- 2: C1-C2-S3-H27 18°; C1-C2-C4-N5 43°; N5-C6-C7-O8 -124°; C6-C7-O9-C10 175°; N5-C6-S11-C12 99°; hydrogen bond N5-H···O14 2.28 Å; hydrogen bond N15-H···O8 2.23 Å | 0.058
- 3: C1-C2-S3-H27 18°; C1-C2-C4-N5 42°; N5-C6-C7-O8 41°; C6-C7-O9-C10 -174°; N5-C6-S11-C12 99°; hydrogen bond N5-H···O13 2.27 Å | 0.190
- 4: C1-C2-S3-H27 17°; C1-C2-C4-N5 47°; N5-C6-C7-O8 -122°; C6-C7-O9-C10 178°; N5-C6-S11-C12 96°; hydrogen bond N5-H···O13 2.29 Å | 0.197